Geometry (computed, gas phase, Å, at the energy minimum)

CCO[C@H](O)[C@@]1(N)CCCC[C@]1(CO)S(C)(=O)=O, C11H23NO5S:

41
C11H23NO5S
H -2.95 -0.74 3.00
N 1.22 -1.43 0.39
H 1.64 1.93 -2.52
S 2.39 1.42 0.20
H -2.41 -2.42 2.98
H 2.36 1.36 2.57
H -1.79 0.60 1.34
C 0.34 0.27 -2.92
H -2.94 -2.56 0.53
O -1.43 -1.19 0.88
H -1.70 -0.25 -0.92
O -1.26 -2.17 -1.19
C -1.04 -1.00 -0.47
O -1.42 1.49 1.31
H 3.96 1.10 1.82
H 0.40 2.23 1.69
H -3.44 -0.86 0.55
H 1.75 -2.11 -0.14
O 3.23 0.77 -0.77
C 0.96 -0.71 -1.93
H 0.24 2.94 -0.73
H 0.78 -1.73 -2.25
H -4.10 -2.03 2.67
C 0.45 -0.54 -0.49
H 0.77 0.09 -3.91
H 2.77 -0.24 1.83
H -0.60 -2.82 -0.89
C 2.90 0.84 1.79
H 0.63 -1.90 1.07
O 2.40 2.86 0.26
H -0.73 0.07 -3.01
H 2.04 -0.55 -1.91
H -1.04 1.81 -1.06
C 0.57 1.71 -2.48
C -2.79 -1.60 1.03
H 0.23 0.51 2.08
C -0.02 1.29 1.35
C -3.08 -1.70 2.51
H 0.07 2.40 -3.16
C 0.04 1.93 -1.07
C 0.61 0.95 -0.02

Rotational constants (GHz): 0.595, 0.314, 0.273

CCO[C@H](O)[C@H]1CCC[C@H]2[C@H]1C[C@@]1([C@](C)(N)C#N)NCCC[C@H]21, C18H31N3O2:

54
C18H31N3O2
C -1.93 -0.42 2.32
H 0.14 1.12 -1.41
C 2.97 -0.94 0.58
H 1.83 -0.93 2.66
H -0.61 -2.34 -2.87
N 2.04 2.07 0.97
C 1.33 0.00 2.93
C 2.86 0.51 -1.34
H -4.01 -1.02 2.25
C 2.34 1.11 3.24
H -1.90 -1.76 -3.94
H 0.08 1.50 2.20
C -2.19 -0.84 -1.46
C -3.59 0.07 0.45
H 3.67 1.11 -0.93
H -1.64 -1.16 3.07
C -0.81 -0.18 1.32
H -2.15 0.51 2.85
H -4.46 -0.31 -0.08
N 1.11 -1.18 -0.79
C -3.17 -0.89 1.56
H 0.28 -1.68 -5.12
C 3.02 1.71 2.01
O -3.42 -1.26 -2.01
O -1.30 -0.43 -2.48
C 2.01 -0.16 -0.24
H 0.74 -0.21 3.82
H -3.38 -2.20 -2.19
H 0.94 -0.63 -3.86
H -1.74 -1.67 -0.91
H 3.53 2.63 2.29
H -0.36 -0.05 -4.89
C -2.46 0.36 -0.56
H -0.54 -1.12 0.85
H 2.51 2.50 0.18
C -1.27 0.85 0.27
H 0.00 2.51 -0.36
C 0.44 0.53 1.82
H -1.68 1.67 0.86
H 3.79 1.02 1.65
H 2.23 1.13 -1.97
C -1.00 -1.46 -3.41
H 3.31 -0.27 -1.96
C 0.03 1.42 -0.37
H -3.87 1.03 0.90
N 3.77 -1.61 1.08
H 1.66 -1.87 -1.28
C 0.03 -0.92 -4.38
H -2.79 1.16 -1.24
H 1.80 1.92 3.75
H 0.48 -0.76 -1.46
C 1.20 0.95 0.55
H -2.98 -1.88 1.14
H 3.11 0.76 3.92

Rotational constants (GHz): 0.382, 0.226, 0.169